**Electron affinities of radicals (computed, gas phase, 298.15 K, machine-learned potential, ±2 kJ/mol)**

radical,anion,electron affinity (kJ/mol)
[NH]C1CCC(S)CC1,[NH-]C1CCC(S)CC1,104
O=C[C]1CCC(S)CC1,O=C[C-]1CCC(S)CC1,177
O=C[C]1CCC(F)CC1,O=C[C-]1CCC(F)CC1,177
C#CC1CCC(C[O])C1,C#CC1CCC(C[O-])C1,201
[O]C1CCC(CO)CC1,[O-]C1CCC(CO)CC1,205
NC1CCC([S])CC1,NC1CCC([S-])CC1,210
[O]C1CCC(F)CC1,[O-]C1CCC(F)CC1,210
[O]CC1CCC(O)CC1,[O-]CC1CCC(O)CC1,218
O=CC1CCC([S])CC1,O=CC1CCC([S-])CC1,221
[C]#CC1CCC(OC)C1,[C-]#CC1CCC(OC)C1,287
[C]#CC1CCC(C=C)C1,[C-]#CC1CCC(C=C)C1,292
[C]#CC1CCC(CO)C1,[C-]#CC1CCC(CO)C1,319